Computed geometry (isolated molecules, Å, at the energy minimum):

41
C14H19ClN4O3
N 1.4509 -0.6262 2.0141
C 0.4516 2.2800 0.2589
C -0.7652 0.4315 -0.5157
N -2.0155 -1.6227 -0.8785
O 3.2834 -1.1809 3.2242
C -0.6788 -1.4300 3.0401
H -0.6880 -0.5089 3.6232
H 0.3865 -3.8683 2.2459
Cl -0.8960 4.3861 -1.4030
C -0.5098 1.8007 -0.6242
C 0.7362 -1.7841 2.6098
H 0.2257 -2.8640 0.8001
H -1.3210 0.8933 -4.6492
N 1.0903 1.5148 1.1415
H 4.6772 0.2163 1.7752
C 0.7980 -3.0111 1.7129
H 1.8319 -3.2384 1.4556
H 3.4119 0.5819 0.5738
C 0.7977 0.2142 1.1228
O -1.4203 -2.5536 -1.3883
N -0.1139 -0.3548 0.3275
H -1.3575 -1.3278 2.1969
H -1.0545 -2.2323 3.6738
H 0.2199 2.1416 -3.1541
C -0.8626 2.2683 -3.0880
C -1.7716 -0.2407 -1.4207
H -2.7402 0.2523 -1.3314
C -1.3141 -0.2842 -2.8732
H 0.6997 3.3316 0.2744
O -2.7925 -1.7007 0.0592
H -2.6666 1.2209 -3.5839
H -2.3043 2.5512 -1.5122
C -1.2258 2.6418 -1.6495
H -1.8541 -1.0853 -3.3753
H 3.5063 1.5231 2.0514
C -1.5898 1.0279 -3.6014
C 3.6481 0.5307 1.6336
C 2.7945 -0.4701 2.3697
H 1.3190 -1.9884 3.5034
H -1.1308 3.1070 -3.7288
H -0.2557 -0.5428 -2.9106

Structure: CC(=O)N(c1ncc2c(n1)[C@H]([N+](=O)[O-])CCC[C@@H]2Cl)C(C)C